## Electron affinities of radicals (calculated, gas phase, 298.15 K, ±0.5 kcal/mol)

radical: anion; electron affinity (kcal/mol)
C#C[C](O)C(=O)OCCO: C#C[C-](O)C(=O)OCCO; 43.6
C#CC(O)C(=O)OCC[O]: C#CC(O)C(=O)OCC[O-]; 55.4
C#CC([O])C(=O)OCCO: C#CC([O-])C(=O)OCCO; 76.5
[C]#CC(O)C(=O)OCCO: [C-]#CC(O)C(=O)OCCO; 89.1